Computed bond dissociation enthalpies (gas phase, 298.15 K, from a machine-learned potential, ±1.9 kJ/mol):

**CC(=O)CC1=CC1**

bond: radicals formed, bond dissociation enthalpy (kJ/mol)
- C-C: [CH3] + O=[C]CC1=CC1, 353
- C-C: C[C]=O + [CH2]C1=CC1, 279
- C-C: [CH2]C(C)=O + [C]1=CC1, 396
- C-H: [CH2]C(=O)CC1=CC1 + [H], 403
- C-H: CC(=O)[CH]C1=CC1 + [H], 331
- C-H: CC(=O)CC1=[C]C1 + [H], 454
- C-H: CC(=O)CC1=C[CH]1 + [H], 415

**CC(=O)CC1=CC1CN**

- C-C: [CH3] + NCC1C=C1C[C]=O, 356
- C-C: C[C]=O + [CH2]C1=CC1CN, 285
- C-C: [CH2]C(C)=O + NCC1[C]=C1, 395
- C-C: CC(=O)CC1=C[CH]1 + [CH2]N, 349
- C-N: [CH2]C1C=C1CC(C)=O + [NH2], 346
- C-H: [CH2]C(=O)CC1=CC1CN + [H], 404
- C-H: CC(=O)[CH]C1=CC1CN + [H], 339
- C-H: CC(=O)CC1=[C]C1CN + [H], 448
- C-H: CC(=O)CC1=C[C]1CN + [H], 415
- C-H: CC(=O)CC1=CC1[CH]N + [H], 371
- N-H: CC(=O)CC1=CC1C[NH] + [H], 419

**CC(=O)NC1=CC1**

- C-C: [CH3] + O=[C]NC1=CC1, 379
- C-N: C[C]=O + [NH]C1=CC1, 335
- C-N: CC([NH])=O + [C]1=CC1, 455
- C-H: [CH2]C(=O)NC1=CC1 + [H], 414
- N-H: CC(=O)[N]C1=CC1 + [H], 392
- C-H: CC(=O)NC1=[C]C1 + [H], 471
- C-H: CC(=O)NC1=C[CH]1 + [H], 405

**CC(=O)NC1C=C1C(C)(C)C**

- C-C: [CH3] + CC(C)(C)C1=CC1N[C]=O, 368
- C-N: C[C]=O + CC(C)(C)C1=CC1[NH], 383
- C-N: CC([NH])=O + CC(C)(C)C1=C[CH]1, 416
- C-C: CC(=O)NC1[C]=C1 + C[C](C)C, 406
- C-C: C[C](C)C1=CC1NC(C)=O + [CH3], 309
- C-H: [CH2]C(=O)NC1C=C1C(C)(C)C + [H], 412
- N-H: CC(=O)[N]C1C=C1C(C)(C)C + [H], 423
- C-H: CC(=O)N[C]1C=C1C(C)(C)C + [H], 413
- C-H: CC(=O)NC1[C]=C1C(C)(C)C + [H], 439
- C-H: [CH2]C(C)(C)C1=CC1NC(C)=O + [H], 431